Conformers, computed (gas phase, atoms numbered as in the SMILES, hydrogens last, machine-learned potential, ±0.1 kcal/mol):

C[P@](COC(F)(F)F)N1COCC[C@H]1O:

conformer: shape | relative energy (kcal/mol)
- 1: C1-P2-C3-O4 -177°; P2-C3-O4-C5 172°; C3-O4-C5-F6 57°; C1-P2-N9-C10 -154°; C13-C14-O15-H28 53°; P2 on N9 equatorial; O15 on C14 equatorial | 0.00
- 2: C1-P2-C3-O4 -175°; P2-C3-O4-C5 177°; C3-O4-C5-F6 59°; C1-P2-N9-C10 -154°; C13-C14-O15-H28 53°; P2 on N9 equatorial; O15 on C14 equatorial | 0.02
- 3: C1-P2-C3-O4 -47°; P2-C3-O4-C5 -175°; C3-O4-C5-F6 -179°; C1-P2-N9-C10 31°; C13-C14-O15-H28 180° | 0.21
- 4: C1-P2-C3-O4 -51°; P2-C3-O4-C5 -137°; C3-O4-C5-F6 -59°; C1-P2-N9-C10 -42°; C13-C14-O15-H28 54°; P2 on N9 equatorial; O15 on C14 equatorial | 3.29
- 5: C1-P2-C3-O4 161°; P2-C3-O4-C5 91°; C3-O4-C5-F6 175°; C1-P2-N9-C10 -139°; C13-C14-O15-H28 -58°; P2 on N9 equatorial; O15 on C14 equatorial | 3.33

C[P@](COC(F)(F)F)N1COCC[C@@H]1O:

- 1: C1-P2-C3-O4 -41°; P2-C3-O4-C5 -174°; C3-O4-C5-F6 -61°; C1-P2-N9-C10 61°; C13-C14-O15-H28 -174°; P2 on N9 axial; O15 on C14 axial | 0.00
- 2: C1-P2-C3-O4 -49°; P2-C3-O4-C5 -147°; C3-O4-C5-F6 -55°; C1-P2-N9-C10 -121°; C13-C14-O15-H28 179°; P2 on N9 axial; O15 on C14 axial | 0.20
- 3: C1-P2-C3-O4 68°; P2-C3-O4-C5 114°; C3-O4-C5-F6 -57°; C1-P2-N9-C10 61°; C13-C14-O15-H28 -175°; P2 on N9 axial; O15 on C14 axial | 1.59
- 4: C1-P2-C3-O4 66°; P2-C3-O4-C5 -179°; C3-O4-C5-F6 61°; C1-P2-N9-C10 32°; C13-C14-O15-H28 64°; P2 on N9 equatorial; O15 on C14 axial | 3.87

COCCC(=O)C(=O)CC#N:

- 1: C1-O2-C3-C4 -174°; O2-C3-C4-C5 58°; C3-C4-C5-O6 97°; C4-C5-C7-O8 -45°; C5-C7-C9-C10 -51° | 0.00
- 2: C1-O2-C3-C4 -177°; O2-C3-C4-C5 40°; C3-C4-C5-O6 -135°; C4-C5-C7-O8 30°; C5-C7-C9-C10 179° | 0.33
- 3: C1-O2-C3-C4 171°; O2-C3-C4-C5 -37°; C3-C4-C5-O6 143°; C4-C5-C7-O8 -43°; C5-C7-C9-C10 -144° | 0.71
- 4: C1-O2-C3-C4 179°; O2-C3-C4-C5 52°; C3-C4-C5-O6 85°; C4-C5-C7-O8 -32°; C5-C7-C9-C10 179° | 0.88
- 5: C1-O2-C3-C4 -180°; O2-C3-C4-C5 -180°; C3-C4-C5-O6 0°; C4-C5-C7-O8 0°; C5-C7-C9-C10 -180° | 1.69

O=C(O)[C@H]1CCC[C@@H](c2ccccc2)N1:

- 1: O1-C2-O3-H16 -1°; O1-C2-C4-C5 -140°; C7-C8-C9-C10 -101°; C2 on C4 equatorial; C9 on C8 equatorial | 0.00
- 2: O1-C2-O3-H16 179°; O1-C2-C4-C5 84°; C7-C8-C9-C10 -105°; C2 on C4 equatorial; C9 on C8 equatorial; hydrogen bond O3-H···N15 1.99 Å | 0.23
- 3: O1-C2-O3-H16 -1°; O1-C2-C4-C5 16°; C7-C8-C9-C10 -104°; C2 on C4 equatorial; C9 on C8 equatorial | 0.38
- 4: O1-C2-O3-H16 -177°; O1-C2-C4-C5 27°; C7-C8-C9-C10 -126°; C2 on C4 equatorial; C9 on C8 equatorial; hydrogen bond O3-H···N15 1.97 Å | 1.82
- 5: O1-C2-O3-H16 1°; O1-C2-C4-C5 -93°; C7-C8-C9-C10 58°; C2 on C4 equatorial; C9 on C8 equatorial | 2.10

O=C(Cc1conn1)n1cnnn1:

- 1: O1-C2-C3-C4 -106°; C2-C3-C4-C5 -93°; O1-C2-N9-C10 4° | 0.00
- 2: O1-C2-C3-C4 9°; C2-C3-C4-C5 -68°; O1-C2-N9-C10 -1° | 0.70
- 3: O1-C2-C3-C4 77°; C2-C3-C4-C5 -106°; O1-C2-N9-C10 -5° | 1.91
- 4: O1-C2-C3-C4 101°; C2-C3-C4-C5 -82°; O1-C2-N9-C10 -177° | 5.16

CCN(C)C(=O)CCOC:

- 1: C1-C2-N3-C4 90°; C2-N3-C5-O6 -170°; N3-C5-C7-C8 -109°; C5-C7-C8-O9 69°; C7-C8-O9-C10 -176° | 0.00
- 2: C1-C2-N3-C4 -77°; C2-N3-C5-O6 -171°; N3-C5-C7-C8 -179°; C5-C7-C8-O9 179°; C7-C8-O9-C10 -180° | 0.23
- 3: C1-C2-N3-C4 -80°; C2-N3-C5-O6 5°; N3-C5-C7-C8 -99°; C5-C7-C8-O9 70°; C7-C8-O9-C10 -176° | 0.44
- 4: C1-C2-N3-C4 -79°; C2-N3-C5-O6 8°; N3-C5-C7-C8 164°; C5-C7-C8-O9 -75°; C7-C8-O9-C10 167° | 0.89
- 5: C1-C2-N3-C4 80°; C2-N3-C5-O6 -4°; N3-C5-C7-C8 165°; C5-C7-C8-O9 -76°; C7-C8-O9-C10 167° | 1.08